One bond to hydrogen stretched or pressed, computed positions (Å) and forces (kcal/mol/Å, ±0.2). Atoms in the order of the SMILES, hydrogens last

molecule                                     bond     relaxed length (Å)  length (Å)  force on H, away from its neighbour (kcal/mol/Å)  energy above the relaxed shape (kcal/mol)
O=C(O)CCC(=O)Br                              C4–H11   1.088               1.002       85.9                                              3.4
CCCC(=O)OCC                                  C2–H13   1.091               1.417       -102.5                                            22.8
CS/C=C\C=C/C(F)F                             C1–H11   1.088               1.307       -93.7                                             12.6
CS(=O)(=O)[C@@H]1N[C@@H]1c1ccc(C(F)(F)F)cc1  C16–H26  1.079               0.993       92.0                                              3.7
C[Si](C)(C)/C=C\[C@@H]1C[C@@H]1[C@H]1CO1     C8–H26   1.082               1.190       -64.3                                             3.9
C=C[C@@H](CC)S/C=C/c1ccccc1                  C4–H19   1.091               1.201       -59.7                                             3.6

O=C(O)CCC(=O)Br:

atom x y z Fx Fy Fz
O1 0.229 1.705 0.848 -0.1 0.1 0.3
C2 -0.649 1.247 0.166 1.5 1.5 0.0
O3 -1.891 1.760 0.121 0.0 -0.4 0.0
C4 -0.503 0.067 -0.757 63.3 49.2 -9.4
C5 0.797 -0.671 -0.510 2.5 0.4 -0.2
C6 0.789 -1.371 0.821 1.2 0.3 -1.1
O7 -0.109 -1.453 1.583 -1.1 -0.1 0.8
Br8 2.508 -2.234 1.202 -0.4 0.1 0.0
H9 -1.900 2.512 0.727 0.1 -0.3 -0.2
H10 -0.532 0.447 -1.779 1.3 0.9 -0.1
H11 -1.299 -0.530 -0.642 -68.0 -51.5 9.8
H12 0.978 -1.431 -1.269 -0.1 0.2 0.1
H13 1.651 0.005 -0.521 -0.3 -0.6 0.1

CCCC(=O)OCC:

atom x y z Fx Fy Fz
C1 0.706 -0.774 -2.797 -0.7 -7.9 2.7
C2 1.604 -1.127 -1.620 -15.0 -75.7 22.1
C3 1.387 -0.212 -0.426 -0.7 -8.7 2.3
C4 0.048 -0.416 0.234 -2.5 -2.1 0.0
O5 -0.668 -1.374 0.086 0.5 2.1 0.8
O6 -0.252 0.609 1.050 0.7 0.4 -0.1
C7 -1.492 0.474 1.765 -0.1 0.5 0.3
C8 -1.642 1.696 2.634 0.3 0.0 -0.3
H9 0.887 0.249 -3.130 1.2 0.7 1.2
H10 0.890 -1.437 -3.641 -0.1 0.5 0.3
H11 -0.343 -0.864 -2.522 -0.1 0.2 -0.2
H12 2.650 -1.060 -1.920 -0.8 -6.5 1.7
H13 1.367 -2.466 -1.220 17.9 96.8 -28.6
H14 2.139 -0.391 0.347 -0.2 0.1 -0.6
H15 1.476 0.839 -0.703 0.1 0.1 -1.8
H16 -1.462 -0.444 2.349 0.0 -0.1 0.0
H17 -2.303 0.384 1.044 -0.2 -0.3 -0.1
H18 -0.815 1.773 3.337 0.0 -0.1 0.0
H19 -2.570 1.633 3.199 -0.3 0.1 0.1
H20 -1.665 2.599 2.028 -0.1 -0.1 0.1

CS/C=C\C=C/C(F)F:

atom x y z Fx Fy Fz
C1 -0.595 0.271 3.726 -61.4 -21.2 49.4
S2 -1.201 -0.015 2.054 -2.9 -1.3 2.4
C3 0.161 0.587 1.151 1.0 0.9 1.1
C4 0.408 0.312 -0.143 -0.2 -0.8 -0.6
C5 -0.388 -0.607 -0.935 0.2 0.5 0.5
C6 -0.286 -0.826 -2.254 -0.6 -0.6 -0.2
C7 0.648 -0.117 -3.163 0.4 0.1 -0.7
F8 -0.041 0.393 -4.223 0.0 0.0 0.3
F9 1.555 -0.994 -3.684 -0.2 0.1 0.2
H10 0.278 -0.340 3.934 -2.8 -2.0 2.8
H11 -1.561 -0.068 4.538 69.4 24.3 -58.0
H12 -0.366 1.324 3.872 -3.2 -0.4 2.7
H13 0.811 1.265 1.690 -0.1 0.0 -0.1
H14 1.259 0.800 -0.596 0.0 0.2 0.1
H15 -1.127 -1.182 -0.388 0.0 -0.1 -0.1
H16 -0.917 -1.561 -2.738 0.4 0.4 0.2
H17 1.201 0.699 -2.706 0.0 -0.1 0.0

CS(=O)(=O)[C@@H]1N[C@@H]1c1ccc(C(F)(F)F)cc1:

atom x y z Fx Fy Fz
C1 -1.218 1.185 1.804 -0.5 -0.3 0.3
S2 -0.111 0.395 2.923 0.7 -0.3 -0.6
O3 -0.116 1.140 4.148 -0.1 0.1 0.2
O4 -0.381 -1.013 2.941 -0.2 -0.1 0.1
C5 1.521 0.599 2.244 -0.4 0.2 0.4
N6 1.765 1.719 1.346 0.8 0.4 0.4
C7 1.922 0.349 0.842 -0.3 -0.3 -0.7
C8 0.982 -0.093 -0.227 0.1 0.0 0.4
C9 0.597 0.794 -1.229 -0.3 -1.0 -0.3
C10 -0.270 0.381 -2.233 -0.1 -0.1 0.1
C11 -0.754 -0.923 -2.229 1.1 1.4 1.1
C12 -1.740 -1.347 -3.276 0.1 0.4 -0.8
F13 -1.703 -2.663 -3.498 0.3 -0.5 0.5
F14 -1.516 -0.737 -4.446 0.0 0.0 0.1
F15 -2.997 -1.046 -2.918 -0.3 0.1 0.2
C16 -0.375 -1.815 -1.232 32.0 83.7 -0.5
C17 0.496 -1.399 -0.233 -0.3 1.8 -1.0
H18 -1.274 0.623 0.877 0.0 0.0 0.1
H19 -2.175 1.167 2.324 0.3 0.1 -0.1
H20 -0.886 2.204 1.637 0.1 0.3 -0.1
H21 2.232 0.377 3.032 -0.1 0.0 -0.1
H22 2.658 2.151 1.554 -0.6 -0.1 -0.1
H23 2.935 -0.023 0.736 0.3 0.0 0.1
H24 0.964 1.809 -1.206 0.2 0.5 0.0
H25 -0.568 1.067 -3.013 0.1 0.1 0.0
H26 -0.730 -2.742 -1.232 -32.8 -86.0 0.0
H27 0.770 -2.078 0.562 0.1 -0.3 0.3

C[Si](C)(C)/C=C\[C@@H]1C[C@@H]1[C@H]1CO1:

atom x y z Fx Fy Fz
C1 -2.234 1.480 -1.487 0.5 0.2 -0.1
Si2 -1.711 -0.268 -1.066 -0.2 0.3 0.3
C3 -2.122 -0.633 0.724 -0.1 0.1 -0.1
C4 -2.651 -1.456 -2.159 -0.4 -0.7 -0.1
C5 0.109 -0.535 -1.385 -0.1 0.3 0.2
C6 1.144 0.020 -0.732 0.1 -0.3 0.0
C7 1.016 1.026 0.342 1.4 -0.7 -1.7
C8 2.176 1.941 0.659 49.9 -12.5 -28.3
C9 1.737 0.931 1.674 1.9 -0.5 -0.3
C10 2.639 -0.186 2.070 -0.6 0.0 -0.9
C11 2.389 -1.585 1.726 -0.7 -0.2 -0.5
O12 3.396 -0.824 1.045 0.2 0.0 0.0
H13 -1.680 2.226 -0.914 -0.3 -0.2 -0.1
H14 -3.296 1.623 -1.281 0.0 0.0 -0.2
H15 -2.066 1.688 -2.545 -0.1 -0.1 0.4
H16 -1.564 0.007 1.408 -0.1 -0.1 0.0
H17 -1.878 -1.668 0.967 0.0 0.1 0.1
H18 -3.186 -0.485 0.916 0.3 -0.1 0.0
H19 -2.435 -1.276 -3.213 0.0 0.1 0.1
H20 -2.384 -2.491 -1.937 0.1 0.4 0.0
H21 -3.728 -1.353 -2.017 0.2 0.1 -0.1
H22 0.373 -1.240 -2.169 0.0 -0.2 -0.1
H23 2.161 -0.260 -0.989 -0.3 0.3 0.2
H24 0.038 1.479 0.423 0.1 0.3 -0.1
H25 1.978 2.987 0.837 1.8 -0.2 -1.0
H26 3.190 1.696 0.087 -54.7 13.3 31.0
H27 1.167 1.318 2.509 0.2 0.3 0.3
H28 3.217 0.012 2.967 0.4 0.2 0.5
H29 1.523 -1.823 1.122 0.4 -0.1 0.4
H30 2.773 -2.373 2.361 0.0 -0.1 0.2

C=C[C@@H](CC)S/C=C/c1ccccc1:

atom x y z Fx Fy Fz
C1 -1.169 0.599 2.977 -0.6 0.8 -0.2
C2 -2.097 0.312 2.064 -0.1 0.2 -0.3
C3 -2.095 -0.924 1.230 -0.1 -0.6 2.7
C4 -3.416 -1.685 1.341 -9.2 -6.2 51.8
C5 -3.406 -3.041 0.653 0.0 -1.2 2.4
S6 -1.847 -0.486 -0.530 -0.9 -0.1 -0.7
C7 -0.248 0.205 -0.465 0.6 0.1 0.0
C8 0.582 0.194 -1.519 -0.6 -0.1 0.8
C9 1.898 0.833 -1.579 0.4 0.1 -0.6
C10 2.667 0.677 -2.736 0.3 0.3 0.2
C11 3.929 1.251 -2.844 0.0 -0.3 -0.9
C12 4.449 1.992 -1.791 -0.2 -0.1 -0.4
C13 3.693 2.158 -0.632 -0.1 0.1 0.4
C14 2.432 1.590 -0.528 -0.2 0.2 0.6
H15 -1.217 1.507 3.561 0.0 -0.2 -0.1
H16 -0.342 -0.072 3.164 0.4 -0.6 0.1
H17 -2.916 1.001 1.881 0.2 -0.1 0.2
H18 -1.269 -1.575 1.527 -0.1 0.1 0.0
H19 -3.645 -1.824 2.512 11.2 7.2 -58.2
H20 -4.216 -1.059 0.939 -0.8 -0.1 2.2
H21 -2.602 -3.665 1.045 -0.2 0.1 -0.1
H22 -3.258 -2.946 -0.421 0.0 0.9 -0.1
H23 -4.347 -3.563 0.821 -0.1 0.1 -0.1
H24 0.008 0.700 0.464 0.0 -0.1 0.0
H25 0.272 -0.330 -2.417 0.0 -0.1 -0.3
H26 2.266 0.100 -3.559 0.0 -0.1 0.0
H27 4.503 1.118 -3.751 -0.3 0.0 0.6
H28 5.428 2.441 -1.871 0.4 0.1 0.1
H29 4.088 2.737 0.190 -0.1 0.0 0.0
H30 1.859 1.742 0.376 0.0 0.0 -0.1